# Conformers, calculated (gas phase, atoms numbered as in the SMILES, hydrogens last, ±0.1 kcal/mol)

## O=S(=O)(Nc1nnc[nH]1)c1cnc(O)cn1

conformer: shape | relative energy (kcal/mol)
- 1: O1-S2-N4-C5 -48°; S2-N4-C5-N6 -137°; O1-S2-C10-C11 -132°; N12-C13-O14-H21 0°; hydrogen bond N9-H···O1 2.22 Å | 0.00
- 2: O1-S2-N4-C5 -50°; S2-N4-C5-N6 -130°; O1-S2-C10-C11 -11°; N12-C13-O14-H21 0°; hydrogen bond N9-H···O1 2.27 Å | 0.06

## O=S(=O)(Nc1nnc[nH]1)c1ncc[nH]1

- 1: O1-S2-N4-C5 -163°; S2-N4-C5-N6 134°; O1-S2-C10-N11 -175°; hydrogen bond N9-H···N11 2.06 Å | 0.00
- 2: O1-S2-N4-C5 176°; S2-N4-C5-N6 -143°; O1-S2-C10-N11 178°; hydrogen bond N9-H···O3 2.22 Å | 0.41
- 3: O1-S2-N4-C5 -179°; S2-N4-C5-N6 -134°; O1-S2-C10-N11 -52°; hydrogen bond N9-H···O3 2.25 Å | 1.34
- 4: O1-S2-N4-C5 -43°; S2-N4-C5-N6 -110°; O1-S2-C10-N11 -84°; hydrogen bond N14-H···N6 2.06 Å | 2.20

## O=S(=O)(Nc1nncc2cocc12)c1nncc2ccccc12

- 1: O1-S2-N4-C5 59°; S2-N4-C5-N6 152°; O1-S2-C14-N15 -115° | 0.00
- 2: O1-S2-N4-C5 70°; S2-N4-C5-N6 138°; O1-S2-C14-N15 -8° | 1.20
- 3: O1-S2-N4-C5 -64°; S2-N4-C5-N6 -124°; O1-S2-C14-N15 27° | 1.45

## O=S(=O)(Nc1nnco1)c1ccc2c(c1)CCCC2

- 1: O1-S2-N4-C5 168°; S2-N4-C5-N6 -128°; O1-S2-C10-C11 -23° | 0.00
- 2: O1-S2-N4-C5 56°; S2-N4-C5-N6 -5°; O1-S2-C10-C11 158° | 0.42
- 3: O1-S2-N4-C5 -155°; S2-N4-C5-N6 138°; O1-S2-C10-C11 -26° | 0.63
- 4: O1-S2-N4-C5 23°; S2-N4-C5-N6 -139°; O1-S2-C10-C11 -18° | 0.69
- 5: O1-S2-N4-C5 177°; S2-N4-C5-N6 0°; O1-S2-C10-C11 160° | 0.84